**Conformers of C=CC/C(=C\CC)C1CC1, calculated (isolated molecules, atoms numbered as in the SMILES, hydrogens last, ±0.004 eV)**

| conformer | shape | relative energy (eV) |
| --- | --- | --- |
| 1 | C1-C2-C3-C4 10°; C2-C3-C4-C5 -95°; C4-C5-C6-C7 114°; C3-C4-C8-C9 84° | 0.000 |
| 2 | C1-C2-C3-C4 -11°; C2-C3-C4-C5 96°; C4-C5-C6-C7 109°; C3-C4-C8-C9 -85° | 0.002 |
| 3 | C1-C2-C3-C4 -114°; C2-C3-C4-C5 -102°; C4-C5-C6-C7 -110°; C3-C4-C8-C9 84° | 0.003 |
| 4 | C1-C2-C3-C4 -9°; C2-C3-C4-C5 82°; C4-C5-C6-C7 -126°; C3-C4-C8-C9 152° | 0.014 |
| 5 | C1-C2-C3-C4 -122°; C2-C3-C4-C5 87°; C4-C5-C6-C7 -113°; C3-C4-C8-C9 156° | 0.017 |